Computed bond strengths (gas phase, 298.15 K, ±0.5 kcal/mol)

malonic acid (O=C(O)CC(=O)O):

bond,radicals formed,bond dissociation enthalpy (kcal/mol)
O-H,[O]C(=O)CC(=O)O + hydrogen atom ([H]),111.2
C-O,O=[C]CC(=O)O + hydroxyl radical ([OH]),109.6
C-H,O=C(O)[CH]C(=O)O + hydrogen atom ([H]),93.3
C-C,O=[C]O + [CH2]C(=O)O,86.1

O=C(O)CC(=O)OC(F)(F)F:

bond,radicals formed,bond dissociation enthalpy (kcal/mol)
C-F,O=C(O)CC(=O)O[C](F)F + fluorine atom ([F]),127.1
O-H,[O]C(=O)CC(=O)OC(F)(F)F + hydrogen atom ([H]),111.7
C-O,O=[C]CC(=O)OC(F)(F)F + hydroxyl radical ([OH]),109.5
C-O,O=[C]CC(=O)O + [O]C(F)(F)F,102.7
C-O,[O]C(=O)CC(=O)O + F[C](F)F,99.4
C-H,O=C(O)[CH]C(=O)OC(F)(F)F + hydrogen atom ([H]),97.0
C-C,[CH2]C(=O)O + O=[C]OC(F)(F)F,86.2
C-C,O=[C]O + [CH2]C(=O)OC(F)(F)F,84.9

O=C(O)CC(=O)c1ccc(C(F)(F)F)cc1:

bond,radicals formed,bond dissociation enthalpy (kcal/mol)
C-F,O=C(O)CC(=O)c1ccc([C](F)F)cc1 + fluorine atom ([F]),116.1
C-H,O=C(O)CC(=O)c1c[c]c(C(F)(F)F)cc1 + hydrogen atom ([H]),114.3
C-H,O=C(O)CC(=O)c1[c]cc(C(F)(F)F)cc1 + hydrogen atom ([H]),112.5
O-H,[O]C(=O)CC(=O)c1ccc(C(F)(F)F)cc1 + hydrogen atom ([H]),110.6
C-O,O=[C]CC(=O)c1ccc(C(F)(F)F)cc1 + hydroxyl radical ([OH]),109.2
C-C,O=C(O)CC(=O)c1cc[c]cc1 + F[C](F)F,109.2
C-C,O=[C]CC(=O)O + FC(F)(F)c1cc[c]cc1,98.1
C-H,O=C(O)[CH]C(=O)c1ccc(C(F)(F)F)cc1 + hydrogen atom ([H]),91.5
C-C,O=[C]O + [CH2]C(=O)c1ccc(C(F)(F)F)cc1,84.6
C-C,[CH2]C(=O)O + O=[C]c1ccc(C(F)(F)F)cc1,78.4

O=C(O)CC(=O)c1ccncc1:

bond,radicals formed,bond dissociation enthalpy (kcal/mol)
C-H,O=C(O)CC(=O)c1[c]cncc1 + hydrogen atom ([H]),112.6
O-H,[O]C(=O)CC(=O)c1ccncc1 + hydrogen atom ([H]),110.6
C-O,O=[C]CC(=O)c1ccncc1 + hydroxyl radical ([OH]),109.2
C-H,O=C(O)CC(=O)c1c[c]ncc1 + hydrogen atom ([H]),107.8
C-C,O=[C]CC(=O)O + [c]1ccncc1,96.5
C-H,O=C(O)[CH]C(=O)c1ccncc1 + hydrogen atom ([H]),91.4
C-C,O=[C]O + [CH2]C(=O)c1ccncc1,84.3
C-C,[CH2]C(=O)O + O=[C]c1ccncc1,78.8

O=C(S)CC(=O)C1CO1:

bond,radicals formed,bond dissociation enthalpy (kcal/mol)
C-H,O=C(S)CC(=O)C1[CH]O1 + hydrogen atom ([H]),104.3
C-H,O=C(S)CC(=O)[C]1CO1 + hydrogen atom ([H]),98.1
C-H,O=C(S)[CH]C(=O)C1CO1 + hydrogen atom ([H]),94.2
C-C,O=[C]CC(=O)S + [CH]1CO1,90.1
S-H,O=C([S])CC(=O)C1CO1 + hydrogen atom ([H]),88.5
C-C,[CH2]C(=O)S + O=[C]C1CO1,79.2
C-S,O=[C]CC(=O)C1CO1 + sulfanyl radical ([SH]),74.5
C-C,O=[C]S + [CH2]C(=O)C1CO1,72.9

O=C(S)CC(=O)c1ccccc1:

bond,radicals formed,bond dissociation enthalpy (kcal/mol)
C-H,O=C(S)CC(=O)c1c[c]ccc1 + hydrogen atom ([H]),113.2
C-H,O=C(S)CC(=O)c1cc[c]cc1 + hydrogen atom ([H]),112.9
C-H,O=C(S)CC(=O)c1[c]cccc1 + hydrogen atom ([H]),112.7
C-C,O=[C]CC(=O)S + phenyl radical ([c]1ccccc1),99.9
C-H,O=C(S)[CH]C(=O)c1ccccc1 + hydrogen atom ([H]),93.3
S-H,O=C([S])CC(=O)c1ccccc1 + hydrogen atom ([H]),89.1
C-C,[CH2]C(=O)S + O=[C]c1ccccc1,78.0
C-S,O=[C]CC(=O)c1ccccc1 + sulfanyl radical ([SH]),75.2
C-C,O=[C]S + [CH2]C(=O)c1ccccc1,74.6